**Computed conformers (isolated molecules, atoms numbered as in the SMILES, hydrogens last, ±0.4 kJ/mol)**

**COC(F)(F)C1(C)CCCC1**

conformer: shape, ΔE (kJ/mol)
1: C1-O2-C3-F4 -57°; O2-C3-C6-C7 -63°, 0.00
2: C1-O2-C3-F4 -57°; O2-C3-C6-C7 176°, 0.46
3: C1-O2-C3-F4 57°; O2-C3-C6-C7 59°, 2.97
4: C1-O2-C3-F4 -57°; O2-C3-C6-C7 -180°, 3.90
5: C1-O2-C3-F4 57°; O2-C3-C6-C7 -179°, 6.23

**COC(F)(F)[C@@]1(C)N[C@@H](CCO)C[C@H]1NO**

1: C1-O2-C3-F4 63°; O2-C3-C6-C7 -66°; N8-C9-C10-C11 50°; C9-C10-C11-O12 -72°; C10-C11-O12-H29 51°; hydrogen bond O12-H···N8 2.01 Å, 0.00
2: C1-O2-C3-F4 56°; O2-C3-C6-C7 175°; N8-C9-C10-C11 -65°; C9-C10-C11-O12 65°; C10-C11-O12-H29 -51°; hydrogen bond O12-H···N8 2.05 Å; hydrogen bond N15-H···O2 2.28 Å, 6.54
3: C1-O2-C3-F4 52°; O2-C3-C6-C7 -166°; N8-C9-C10-C11 -46°; C9-C10-C11-O12 -45°; C10-C11-O12-H29 70°, 11.36
4: C1-O2-C3-F4 51°; O2-C3-C6-C7 -70°; N8-C9-C10-C11 -61°; C9-C10-C11-O12 67°; C10-C11-O12-H29 58°; hydrogen bond N8-H···O12 2.17 Å, 13.19
5: C1-O2-C3-F4 52°; O2-C3-C6-C7 54°; N8-C9-C10-C11 -81°; C9-C10-C11-O12 57°; C10-C11-O12-H29 178°, 14.12

**COC(F)(F)[C@@]1(C)N[C@H](CCO)C[C@H]1NO**

1: C1-O2-C3-F4 61°; O2-C3-C6-C7 72°; N8-C9-C10-C11 54°; C9-C10-C11-O12 -72°; C10-C11-O12-H29 46°; hydrogen bond O12-H···N8 1.97 Å, 0.00
2: C1-O2-C3-F4 -52°; O2-C3-C6-C7 -179°; N8-C9-C10-C11 -57°; C9-C10-C11-O12 70°; C10-C11-O12-H29 -40°; hydrogen bond O12-H···N8 1.95 Å, 0.82
3: C1-O2-C3-F4 59°; O2-C3-C6-C7 -47°; N8-C9-C10-C11 54°; C9-C10-C11-O12 -72°; C10-C11-O12-H29 46°; hydrogen bond O12-H···N8 1.97 Å, 1.64
4: C1-O2-C3-F4 55°; O2-C3-C6-C7 68°; N8-C9-C10-C11 54°; C9-C10-C11-O12 -73°; C10-C11-O12-H29 44°; hydrogen bond O12-H···N8 1.99 Å, 7.98
5: C1-O2-C3-F4 61°; O2-C3-C6-C7 58°; N8-C9-C10-C11 66°; C9-C10-C11-O12 -64°; C10-C11-O12-H29 58°; hydrogen bond O12-H···N8 2.13 Å; hydrogen bond O16-H···O2 2.12 Å, 11.35

**COC(F)(F)[C@@]1(N(C)C)CCCC[C@H]1CB(O)O**

1: C1-O2-C3-F4 59°; O2-C3-C6-N7 -174°; C3-C6-N7-C8 -64°; C13-C14-C15-B16 -159°; C14-C15-B16-O17 27°; C3 on C6 equatorial; N7 on C6 axial; C15 on C14 axial, 0.00
2: C1-O2-C3-F4 -53°; O2-C3-C6-N7 -160°; C3-C6-N7-C8 78°; C13-C14-C15-B16 -61°; C14-C15-B16-O17 143°; C3 on C6 equatorial; N7 on C6 axial; C15 on C14 axial, 16.09
3: C1-O2-C3-F4 56°; O2-C3-C6-N7 -163°; C3-C6-N7-C8 79°; C13-C14-C15-B16 -143°; C14-C15-B16-O17 47°; C3 on C6 equatorial; N7 on C6 axial; C15 on C14 axial, 16.88
4: C1-O2-C3-F4 -60°; O2-C3-C6-N7 165°; C3-C6-N7-C8 42°; C13-C14-C15-B16 -169°; C14-C15-B16-O17 71°, 19.46

**COC(F)(F)[C@@]1(O)C[C@@H]1OCc1ccccc1C**

1: C1-O2-C3-F4 -59°; O2-C3-C6-O7 -179°; C3-C6-O7-H22 -149°; C8-C9-O10-C11 -158°; C9-O10-C11-C12 -65°; hydrogen bond O7-H···O10 2.15 Å, 0.00
2: C1-O2-C3-F4 55°; O2-C3-C6-O7 178°; C3-C6-O7-H22 -63°; C8-C9-O10-C11 -152°; C9-O10-C11-C12 -63°, 1.62
3: C1-O2-C3-F4 -63°; O2-C3-C6-O7 -60°; C3-C6-O7-H22 -150°; C8-C9-O10-C11 -158°; C9-O10-C11-C12 -66°; hydrogen bond O7-H···O10 2.14 Å, 1.92
4: C1-O2-C3-F4 60°; O2-C3-C6-O7 -178°; C3-C6-O7-H22 73°; C8-C9-O10-C11 -150°; C9-O10-C11-C12 -177°, 2.14
5: C1-O2-C3-F4 52°; O2-C3-C6-O7 -60°; C3-C6-O7-H22 -117°; C8-C9-O10-C11 93°; C9-O10-C11-C12 -66°; hydrogen bond O7-H···O10 2.19 Å, 3.11

**COC(F)(F)[C@@]1(O)C[C@H]1OCc1ccccc1C**

1: C1-O2-C3-F4 61°; O2-C3-C6-O7 53°; C3-C6-O7-H22 -59°; C8-C9-O10-C11 176°; C9-O10-C11-C12 -70°, 0.00
2: C1-O2-C3-F4 -53°; O2-C3-C6-O7 -175°; C3-C6-O7-H22 67°; C8-C9-O10-C11 154°; C9-O10-C11-C12 62°, 2.97
3: C1-O2-C3-F4 62°; O2-C3-C6-O7 60°; C3-C6-O7-H22 -63°; C8-C9-O10-C11 152°; C9-O10-C11-C12 63°, 5.13
4: C1-O2-C3-F4 53°; O2-C3-C6-O7 -49°; C3-C6-O7-H22 56°; C8-C9-O10-C11 -77°; C9-O10-C11-C12 -62°, 5.56
5: C1-O2-C3-F4 55°; O2-C3-C6-O7 -52°; C3-C6-O7-H22 60°; C8-C9-O10-C11 162°; C9-O10-C11-C12 -173°, 5.63